# Geometry, calculated (gas phase, Å, at the energy minimum)

19
C8H9BrO
C -0.796 -0.204 -1.615
C -2.684 -0.322 -0.235
H -3.634 0.173 -0.061
C 2.158 0.395 1.434
C 1.048 -1.055 -0.111
O -2.045 0.366 -1.289
H -0.227 2.068 -0.276
H -0.481 0.289 -2.534
C 2.014 -0.864 0.874
Br 3.452 0.669 2.783
H 1.487 2.433 1.482
H -0.907 -1.275 -1.823
C 1.361 1.461 1.030
H 2.638 -1.681 1.205
C 0.242 -0.005 -0.538
H -2.090 -0.295 0.682
H -2.865 -1.367 -0.507
C 0.408 1.252 0.042
H 0.921 -2.039 -0.545
SMILES: COCc1ccc(Br)cc1

21
C6H11FO2S
C -1.170 1.072 -0.358
C 0.802 0.281 0.911
O -0.819 -1.161 -2.404
F -0.390 2.866 0.974
C -0.342 0.672 1.849
H -0.978 -0.193 2.042
S -0.168 -1.308 -1.133
H 1.951 -1.404 -2.161
H 0.825 0.790 -1.234
H -1.306 1.828 -1.126
H 1.981 -2.074 -0.494
H 1.239 -3.004 -1.821
C 0.174 0.319 -0.499
H -0.005 1.085 2.797
C -1.124 1.675 1.032
C 1.428 -2.008 -1.425
H -2.103 1.927 1.433
H 1.601 1.019 0.963
O -0.806 -2.067 -0.093
H -2.009 0.377 -0.416
H 1.220 -0.692 1.161
SMILES: CS(=O)(=O)[C@@H]1CC[C@@H](F)C1

21
C6H11FO2S
C -0.905 0.573 1.795
C 0.233 1.408 -0.143
H -0.611 -0.432 -2.298
H -1.839 0.229 2.233
O 1.840 -2.201 -0.506
H -0.400 1.216 2.518
O 2.159 -0.223 -1.979
H 0.155 1.528 -1.222
C 0.017 -0.562 1.342
H 0.110 -2.015 -2.704
H 0.793 2.262 0.234
H -0.865 -1.838 -1.221
C -0.177 -1.343 -1.898
H -1.583 2.343 0.669
H 0.593 -1.002 2.150
H -0.574 -1.361 0.897
F -2.003 0.635 -0.295
C 0.926 0.097 0.285
H 1.918 0.298 0.691
C -1.130 1.365 0.524
S 1.343 -0.979 -1.071
SMILES: CS(=O)(=O)[C@@H]1CC[C@H](F)C1

23
C9H10F2O2
C -0.055 -0.649 0.278
F 0.323 5.521 -0.705
C 0.966 4.429 -1.206
H -0.872 -5.795 2.250
O 0.637 -2.448 2.391
C -0.331 2.410 -1.946
C -0.330 -4.880 2.458
H -1.184 -2.329 -0.367
H -0.631 -4.462 3.415
H -1.092 -0.113 -1.552
O -0.671 -3.983 1.396
H -0.298 4.256 -2.960
H 0.723 1.870 -0.099
C -0.414 0.255 -0.789
C 0.056 3.684 -2.113
H 1.352 3.857 -0.367
H -1.002 1.989 -2.685
F 2.031 4.901 -1.912
C 0.049 1.518 -0.870
C -0.103 -2.769 1.493
H 0.741 -5.061 2.470
H 0.617 -0.292 1.050
C -0.511 -1.908 0.368
SMILES: COC(=O)/C=C/C=C/C=C\C(F)F